# Electron affinities of radicals, calculated (gas phase, 298.15 K, from a machine-learned potential, ±0.5 kcal/mol)

| radical | anion | electron affinity (kcal/mol) |
| --- | --- | --- |
| CC(C)[CH]C(=O)CC(=O)N=[N+]=[N-] | CC(C)[CH-]C(=O)CC(=O)N=[N+]=[N-] | 51.7 |
| CC(C)CC(=O)[CH]C(=O)N=[N+]=[N-] | CC(C)CC(=O)[CH-]C(=O)N=[N+]=[N-] | 76.3 |